## Bond dissociation enthalpy by substituent, computed (isolated molecules, 298.15 K, ±0.02 eV)

substituent: molecule | product | bond dissociation enthalpy (eV)
methoxy: COCC(=O)CC#N | CO[CH]C(=O)CC#N + [H] | 3.624
formyl: N#CCC(=O)CC=O | N#CCC(=O)[CH]C=O + [H] | 3.974
carbamoyl: N#CCC(=O)CC(N)=O | N#CCC(=O)[CH]C(N)=O + [H] | 4.074
vinyl: C=CCC(=O)CC#N | C=C[CH]C(=O)CC#N + [H] | 3.484
methylsulfonyl: CS(=O)(=O)CC(=O)CC#N | CS(=O)(=O)[CH]C(=O)CC#N + [H] | 4.321
mercapto: N#CCC(=O)CS | N#CCC(=O)[CH]S + [H] | 3.496
ethyl: CCCC(=O)CC#N | CC[CH]C(=O)CC#N + [H] | 3.944
azidocarbonyl: N#CCC(=O)CC(=O)N=[N+]=[N-] | N#CCC(=O)[CH]C(=O)N=[N+]=[N-] + [H] | 4.051
methoxycarbonyl: COC(=O)CC(=O)CC#N | COC(=O)[CH]C(=O)CC#N + [H] | 4.074
hydroxymethyl: N#CCC(=O)CCO | N#CCC(=O)[CH]CO + [H] | 4.040
ethynyl: C#CCC(=O)CC#N | C#C[CH]C(=O)CC#N + [H] | 3.689
peroxycarboxy: N#CCC(=O)CC(=O)OO | N#CCC(=O)[CH]C(=O)OO + [H] | 4.072
trifluoromethyl: N#CCC(=O)CC(F)(F)F | N#CCC(=O)[CH]C(F)(F)F + [H] | 4.291
chloro: N#CCC(=O)CCl | N#CCC(=O)[CH]Cl + [H] | 3.893
nitrooxy: N#CCC(=O)CO[N+](=O)[O-] | N#CCC(=O)[CH]O[N+](=O)[O-] + [H] | 3.931
4-methylphenyl: Cc1ccc(CC(=O)CC#N)cc1 | Cc1ccc([CH]C(=O)CC#N)cc1 + [H] | 3.610
bromo: N#CCC(=O)CBr | N#CCC(=O)[CH]Br + [H] | 3.973
acetamido: CC(=O)NCC(=O)CC#N | CC(=O)N[CH]C(=O)CC#N + [H] | 3.466
isopropyl: CC(C)CC(=O)CC#N | CC(C)[CH]C(=O)CC#N + [H] | 3.957
cyclopropyl: N#CCC(=O)CC1CC1 | N#CCC(=O)[CH]C1CC1 + [H] | 3.759
acetyl: CC(=O)CC(=O)CC#N | CC(=O)[CH]C(=O)CC#N + [H] | 4.048
benzyl: N#CCC(=O)CCc1ccccc1 | N#CCC(=O)[CH]Cc1ccccc1 + [H] | 3.951
tert-butyl: CC(C)(C)CC(=O)CC#N | CC(C)(C)[CH]C(=O)CC#N + [H] | 3.969
carboxy: N#CCC(=O)CC(=O)O | N#CCC(=O)[CH]C(=O)O + [H] | 4.085
nitro: N#CCC(=O)C[N+](=O)[O-] | N#CCC(=O)[CH][N+](=O)[O-] + [H] | 4.164
hydroxy: N#CCC(=O)CO | N#CCC(=O)[CH]O + [H] | 3.432
aminomethyl: N#CCC(=O)CCN | N#CCC(=O)[CH]CN + [H] | 4.038
methyl: CCC(=O)CC#N | C[CH]C(=O)CC#N + [H] | 3.921
dimethylamino: CN(C)CC(=O)CC#N | CN(C)[CH]C(=O)CC#N + [H] | 3.279
amino: N#CCC(=O)CN | N#CCC(=O)[CH]N + [H] | 3.189
trifluoromethoxy: N#CCC(=O)COC(F)(F)F | N#CCC(=O)[CH]OC(F)(F)F + [H] | 3.884
methylthio: CSCC(=O)CC#N | CS[CH]C(=O)CC#N + [H] | 3.598
phenyl: N#CCC(=O)Cc1ccccc1 | N#CCC(=O)[CH]c1ccccc1 + [H] | 3.639
fluoro: N#CCC(=O)CF | N#CCC(=O)[CH]F + [H] | 3.948
H: CC(=O)CC#N | [CH2]C(=O)CC#N + [H] | 4.156
cyano: N#CCC(=O)CC#N | N#C[CH]C(=O)CC#N + [H] | 3.914
acetoxy: CC(=O)OCC(=O)CC#N | CC(=O)O[CH]C(=O)CC#N + [H] | 3.900